**Acidities (calculated, gas phase, 298.15 K, machine-learned potential, ±0.5 kcal/mol)**

CC(=O)OCC(=O)CC(O)F:

| ion formed | atom | deprotonation enthalpy (kcal/mol) |
| --- | --- | --- |
| CC(=O)OCC(=O)[CH-]C(O)F | C | 342.2 |
| CC(=O)OCC(=O)CC([O-])F | O | 344.0 |
| CC(=O)O[CH-]C(=O)CC(O)F | C | 344.2 |

CC(=O)C=CN=[N+]=[N-]:

| ion formed | atom | deprotonation enthalpy (kcal/mol) |
| --- | --- | --- |
| [CH2-]C(=O)C=CN=[N+]=[N-] | C | 358.0 |